Computed bond dissociation enthalpy by substituent (isolated molecules, 298.15 K, machine-learned potential, ±0.5 kcal/mol):

| substituent | molecule | product | bond dissociation enthalpy (kcal/mol) |
| --- | --- | --- | --- |
| ethyl | CCc1cc(C=O)ccn1 | CCc1cc(C=O)[c]cn1 + [H] | 114.1 |
| tert-butyl | CC(C)(C)c1cc(C=O)ccn1 | CC(C)(C)c1cc(C=O)[c]cn1 + [H] | 114.2 |
| benzyl | O=Cc1ccnc(Cc2ccccc2)c1 | O=Cc1[c]cnc(Cc2ccccc2)c1 + [H] | 114.2 |
| vinyl | C=Cc1cc(C=O)ccn1 | C=Cc1cc(C=O)[c]cn1 + [H] | 114.3 |
| phenyl | O=Cc1ccnc(-c2ccccc2)c1 | O=Cc1[c]cnc(-c2ccccc2)c1 + [H] | 114.3 |
| ethynyl | C#Cc1cc(C=O)ccn1 | C#Cc1cc(C=O)[c]cn1 + [H] | 114.5 |
| methoxycarbonyl | COC(=O)c1cc(C=O)ccn1 | COC(=O)c1cc(C=O)[c]cn1 + [H] | 114.8 |
| mercapto | O=Cc1ccnc(S)c1 | O=Cc1[c]cnc(S)c1 + [H] | 114.9 |
| formyl | O=Cc1ccnc(C=O)c1 | O=Cc1[c]cnc(C=O)c1 + [H] | 115.0 |
| acetyl | CC(=O)c1cc(C=O)ccn1 | CC(=O)c1cc(C=O)[c]cn1 + [H] | 115.1 |
| acetoxy | CC(=O)Oc1cc(C=O)ccn1 | CC(=O)Oc1cc(C=O)[c]cn1 + [H] | 115.1 |
| amino | Nc1cc(C=O)ccn1 | Nc1cc(C=O)[c]cn1 + [H] | 115.3 |
| dimethylamino | CN(C)c1cc(C=O)ccn1 | CN(C)c1cc(C=O)[c]cn1 + [H] | 115.3 |
| carbamoyl | NC(=O)c1cc(C=O)ccn1 | NC(=O)c1cc(C=O)[c]cn1 + [H] | 115.5 |
| H | O=Cc1ccncc1 | O=Cc1[c]cncc1 + [H] | 115.5 |
| fluoro | O=Cc1ccnc(F)c1 | O=Cc1[c]cnc(F)c1 + [H] | 115.5 |
| methoxy | COc1cc(C=O)ccn1 | COc1cc(C=O)[c]cn1 + [H] | 115.8 |
| hydroxy | O=Cc1ccnc(O)c1 | O=Cc1[c]cnc(O)c1 + [H] | 115.8 |
| acetamido | CC(=O)Nc1cc(C=O)ccn1 | CC(=O)Nc1cc(C=O)[c]cn1 + [H] | 116.2 |
| bromo | O=Cc1ccnc(Br)c1 | O=Cc1[c]cnc(Br)c1 + [H] | 116.4 |